Computed electron affinities of radicals (gas phase, 298.15 K, ±0.5 kcal/mol):

radical: anion | electron affinity (kcal/mol)
- CC(O[O])B(O)O: CC(O[O-])B(O)O | 37.5
- O=C[CH]Cc1cccc(Br)c1: O=C[CH-]Cc1cccc(Br)c1 | 50.3
- CC[CH]S(=O)(=O)NCO: CC[CH-]S(=O)(=O)NCO | 51.1
- [CH2]C(=O)N=CNC(C)=O: [CH2-]C(=O)N=CNC(C)=O | 52.5
- CCc1cncc([O])c1: CCc1cncc([O-])c1 | 57.9
- [CH2]C(=O)NC=NC(C)=O: [CH2-]C(=O)NC=NC(C)=O | 59.8
- CC(C)(C)NC(=O)[N]Cl: CC(C)(C)NC(=O)[N-]Cl | 62.7
- CC(C)(C)[N]C(=O)NCl: CC(C)(C)[N-]C(=O)NCl | 70.0
- CC(OO)B([O])O: CC(OO)B([O-])O | 70.3
- [C]#CCCC(=C=O)c1ccncc1: [C-]#CCCC(=C=O)c1ccncc1 | 74.3
- CCCS(=O)(=O)[N]CO: CCCS(=O)(=O)[N-]CO | 76.3
- CN(C)C[N]S(=O)(=O)c1cccc(C=O)c1: CN(C)C[N-]S(=O)(=O)c1cccc(C=O)c1 | 80.3
- CC(=O)[N]C=NC(C)=O: CC(=O)N=C[N-]C(C)=O | 86.0